Geometry (computed, gas phase, Å, at the energy minimum)

39
C14H20FNO2S
C -1.8961 0.5011 -3.4260
H -3.6714 2.5245 0.8279
H 1.0771 -0.7028 2.6987
H 2.1995 1.2812 -1.3495
H -1.4539 0.1128 -4.3437
C 1.3583 0.5895 -1.3182
H 0.1126 2.0455 -2.2625
H 3.9922 0.1903 -0.1481
S 1.9523 -1.0968 -1.6155
C -1.9430 -0.3181 1.3925
O -2.6294 -1.4685 3.3192
C 3.6466 -0.5243 0.5936
H -2.2534 -1.2415 4.1725
H -2.8881 0.0738 -3.2865
H 4.5129 -1.0767 0.9575
H 3.0805 -2.4971 -0.1615
H -3.2098 0.8924 2.6293
C 2.6256 -1.5186 0.0065
H 0.9129 0.6179 -0.3246
H -0.7593 -1.3481 -0.0691
C -2.4670 1.5227 -0.6320
C -1.6523 0.4198 -0.8987
C -2.7704 0.7697 1.6513
N -1.5525 -1.2120 2.4177
C -1.4054 -0.4985 0.1197
C 1.9825 -1.0184 2.1858
C -0.9968 0.2027 -2.2435
H 3.5625 0.4380 2.5631
O 1.5790 -1.6389 0.9641
C -3.0275 1.6784 0.6315
H 0.7347 0.8319 -3.3670
C 0.3221 0.9798 -2.3650
H 2.3113 0.9682 1.4328
H -2.6695 2.2477 -1.4065
C 2.9002 0.1139 1.7634
H 2.5191 -1.7414 2.8094
H -1.3140 -2.1102 2.0153
F -2.0590 1.8737 -3.6113
H -0.7634 -0.8635 -2.3226
SMILES: ONc1cccc([C@@H](CF)CCS[C@H]2CCCO2)c1

16
C6H6ClNO2
C -0.2994 -0.6079 -0.1397
H -0.1838 0.0392 2.9464
N -0.9544 -1.8488 -0.0388
C 0.7210 1.2331 1.0209
Cl 1.0700 2.0142 2.5298
O -0.4354 -0.5286 2.2093
C 0.0049 0.0464 1.0600
H 1.6920 2.7199 -0.1733
H -1.3546 -2.9776 -1.4904
O -1.7103 -2.1320 -1.2080
C 1.1397 1.7929 -0.1800
H -0.1515 -0.5559 -2.2632
C 0.1078 -0.0544 -1.3448
H 1.1348 1.5637 -2.3042
C 0.8244 1.1399 -1.3608
H -1.6052 -1.8441 0.7367
SMILES: ONc1cccc(Cl)c1O

16
C6H7NO2
C 0.4698 -1.3805 -0.4615
C -1.7958 -0.5895 -0.7687
C -0.1629 0.8038 0.3533
H 2.7766 -0.4253 0.0687
H -2.8037 -0.7248 -1.1302
H -1.0763 -2.4917 -1.4305
O -2.4263 1.5379 0.0097
H -2.0558 2.3028 0.4547
C -0.8223 -1.5680 -0.9302
H 1.2179 -2.1522 -0.5826
N 2.0963 -0.0623 0.7238
O 2.4574 1.2974 0.9315
C 0.7949 -0.1880 0.1851
H 0.1026 1.7316 0.8392
H 2.6802 1.3160 1.8648
C -1.4524 0.5928 -0.1272
SMILES: ONc1cccc(O)c1